Computed electron affinities of radicals (gas phase, 298.15 K, ±1.9 kJ/mol):

radical                anion                   electron affinity (kJ/mol)
CSC(=O)[CH]N           CSC(=O)[CH-]N           129
CSC(=O)C[NH]           CSC(=O)C[NH-]           141
CS[CH]C(N)=O           CS[CH-]C(N)=O           167
CS[CH]C(=O)C1CC1       CS[CH-]C(=O)C1CC1       177
CSCC(=O)[C]1CC1        CSCC(=O)[C-]1CC1        184
[CH2]S(=O)CC(=O)SC     [CH2-]S(=O)CC(=O)SC     199
[CH2]C(=O)SC           [CH2-]C(=O)SC           200
CS[CH]C(=O)P(C)C       CS[CH-]C(=O)P(C)C       208
[CH2]C(=O)OCC(=O)SC    [CH2-]C(=O)OCC(=O)SC    209
CSC(=O)[CH]OC(C)=O     CSC(=O)[CH-]OC(C)=O     215
CS[CH]C(=O)CC#N        CS[CH-]C(=O)CC#N        225
CS[CH]C(=O)OC(C)=O     CS[CH-]C(=O)OC(C)=O     230
N#CC(=O)C[CH]C(=O)O    N#CC(=O)C[CH-]C(=O)O    242
C[Si](C)(C)[CH]C(=O)F  C[Si](C)(C)[CH-]C(=O)F  251
[CH2]C(=O)OC(=O)CSC    [CH2-]C(=O)OC(=O)CSC    254
CSC(=O)[CH]S(C)=O      CSC(=O)[CH-]S(C)=O      271
N#CC(=O)[CH]CC(=O)O    N#CC(=O)[CH-]CC(=O)O    283
CSCC([NH])=O           CSCC([NH-])=O           290
CSCC(=O)[CH]C#N        CSCC(=O)[CH-]C#N        290
N#CC(=O)[CH]C=O        N#CC(=O)[CH-]C=O        365
N#CC(=O)CCC([O])=O     N#CC(=O)CCC(=O)[O-]     402